Computed conformers (gas phase, atoms numbered as in the SMILES, hydrogens last, machine-learned potential, ±0.1 kcal/mol)

CC(=O)NC/N=C\CC#N:

conformer,shape,energy above the lowest (kcal/mol)
1,C1-C2-N4-C5 -173°; C2-N4-C5-N6 78°; N4-C5-N6-C7 -110°; N6-C7-C8-C9 -139°,0.00
2,C1-C2-N4-C5 -178°; C2-N4-C5-N6 -119°; N4-C5-N6-C7 64°; N6-C7-C8-C9 -97°,0.08
3,C1-C2-N4-C5 180°; C2-N4-C5-N6 -176°; N4-C5-N6-C7 177°; N6-C7-C8-C9 178°,1.61

CC(=O)NC/N=C\CC(F)(F)F:

conformer,shape,energy above the lowest (kcal/mol)
1,C1-C2-N4-C5 -172°; C2-N4-C5-N6 82°; N4-C5-N6-C7 -115°; N6-C7-C8-C9 -92°; C7-C8-C9-F10 -177°,0.00
2,C1-C2-N4-C5 180°; C2-N4-C5-N6 179°; N4-C5-N6-C7 180°; N6-C7-C8-C9 -133°; C7-C8-C9-F10 -58°,2.28

CC(=O)NC/N=C/CCN:

conformer,shape,energy above the lowest (kcal/mol)
1,C1-C2-N4-C5 171°; C2-N4-C5-N6 -78°; N4-C5-N6-C7 112°; N6-C7-C8-C9 0°; C7-C8-C9-N10 -66°,0.00
2,C1-C2-N4-C5 -168°; C2-N4-C5-N6 76°; N4-C5-N6-C7 -111°; N6-C7-C8-C9 -109°; C7-C8-C9-N10 -175°,1.07
3,C1-C2-N4-C5 -178°; C2-N4-C5-N6 -171°; N4-C5-N6-C7 134°; N6-C7-C8-C9 0°; C7-C8-C9-N10 -68°,1.11
4,C1-C2-N4-C5 -171°; C2-N4-C5-N6 77°; N4-C5-N6-C7 -109°; N6-C7-C8-C9 -105°; C7-C8-C9-N10 -177°,1.23
5,C1-C2-N4-C5 -171°; C2-N4-C5-N6 78°; N4-C5-N6-C7 -113°; N6-C7-C8-C9 0°; C7-C8-C9-N10 -180°,1.24

CC(=O)NC/N=C/CCO:

conformer,shape,energy above the lowest (kcal/mol)
1,C1-C2-N4-C5 -170°; C2-N4-C5-N6 76°; N4-C5-N6-C7 -110°; N6-C7-C8-C9 9°; C7-C8-C9-O10 -62°; hydrogen bond O10-H···N6 2.10 Å,0.00
2,C1-C2-N4-C5 -173°; C2-N4-C5-N6 79°; N4-C5-N6-C7 -109°; N6-C7-C8-C9 10°; C7-C8-C9-O10 -62°; hydrogen bond O10-H···N6 2.08 Å,0.14
3,C1-C2-N4-C5 -174°; C2-N4-C5-N6 78°; N4-C5-N6-C7 -111°; N6-C7-C8-C9 -9°; C7-C8-C9-O10 62°; hydrogen bond O10-H···N6 2.10 Å,0.15
4,C1-C2-N4-C5 178°; C2-N4-C5-N6 171°; N4-C5-N6-C7 -128°; N6-C7-C8-C9 10°; C7-C8-C9-O10 -62°; hydrogen bond O10-H···N6 2.11 Å,2.37
5,C1-C2-N4-C5 171°; C2-N4-C5-N6 -76°; N4-C5-N6-C7 112°; N6-C7-C8-C9 112°; C7-C8-C9-O10 174°,3.76

CC(=O)NC/N=C\CF:

conformer,shape,energy above the lowest (kcal/mol)
1,C1-C2-N4-C5 -172°; C2-N4-C5-N6 82°; N4-C5-N6-C7 -118°; N6-C7-C8-F9 179°,0.00
2,C1-C2-N4-C5 170°; C2-N4-C5-N6 -80°; N4-C5-N6-C7 119°; N6-C7-C8-F9 -179°,0.18
3,C1-C2-N4-C5 -178°; C2-N4-C5-N6 173°; N4-C5-N6-C7 179°; N6-C7-C8-F9 179°,1.24
4,C1-C2-N4-C5 173°; C2-N4-C5-N6 -116°; N4-C5-N6-C7 67°; N6-C7-C8-F9 -98°,3.29
5,C1-C2-N4-C5 -17°; C2-N4-C5-N6 -67°; N4-C5-N6-C7 -41°; N6-C7-C8-F9 -40°,4.40

CC(=O)NC/N=C\CN(C)C:

conformer,shape,energy above the lowest (kcal/mol)
1,C1-C2-N4-C5 -172°; C2-N4-C5-N6 85°; N4-C5-N6-C7 -119°; N6-C7-C8-N9 -66°; C7-C8-N9-C10 172°,0.00
2,C1-C2-N4-C5 179°; C2-N4-C5-N6 -179°; N4-C5-N6-C7 -177°; N6-C7-C8-N9 -163°; C7-C8-N9-C10 71°,0.25
3,C1-C2-N4-C5 175°; C2-N4-C5-N6 -115°; N4-C5-N6-C7 -70°; N6-C7-C8-N9 81°; C7-C8-N9-C10 -178°; hydrogen bond N4-H···N9 2.03 Å,1.18